Conformers (computed, isolated molecules, atoms numbered as in the SMILES, hydrogens last, ±0.004 eV)

C=C[C@H]1C[C@@H](C(F)(F)F)C(=O)O1:

conformer: shape, ΔE (eV)
1: C1-C2-C3-C4 117°; C4-C5-C6-F7 63°, 0.000
2: C1-C2-C3-C4 -114°; C4-C5-C6-F7 63°, 0.015
3: C1-C2-C3-C4 16°; C4-C5-C6-F7 -56°, 0.043
4: C1-C2-C3-C4 121°; C4-C5-C6-F7 -60°, 0.056
5: C1-C2-C3-C4 -118°; C4-C5-C6-F7 60°, 0.062

19
C=C[C@H]1C[C@@H](C(F)(F)F)C(=O)O1 conformer 1, 0.000 eV
C 1.255 1.623 2.672
C 0.453 0.774 2.035
C 0.172 0.864 0.577
C 0.645 -0.346 -0.229
C -0.352 -0.372 -1.375
C -0.585 -1.742 -1.962
F -1.115 -2.577 -1.064
F -1.387 -1.708 -3.019
F 0.581 -2.275 -2.358
C -1.610 0.225 -0.748
O -2.733 0.151 -1.141
O -1.259 0.900 0.370
H 1.717 2.453 2.154
H 1.471 1.511 3.724
H -0.018 -0.051 2.557
H 0.588 1.787 0.170
H 0.543 -1.249 0.374
H 1.679 -0.250 -0.544
H -0.045 0.283 -2.193

19
C=C[C@H]1C[C@@H](C(F)(F)F)C(=O)O1 conformer 2, 0.015 eV
C 2.972 0.802 -0.095
C 2.289 -0.308 0.168
C 0.946 -0.631 -0.394
C -0.174 -0.693 0.648
C -1.391 -0.343 -0.193
C -2.513 0.304 0.580
F -2.145 1.482 1.091
F -3.592 0.500 -0.169
F -2.873 -0.479 1.609
C -0.810 0.572 -1.270
O -1.389 1.332 -1.981
O 0.528 0.383 -1.323
H 2.583 1.552 -0.767
H 3.937 0.974 0.358
H 2.692 -1.060 0.836
H 0.994 -1.576 -0.944
H -0.008 0.073 1.405
H -0.241 -1.663 1.131
H -1.805 -1.221 -0.690

19
C=C[C@H]1C[C@@H](C(F)(F)F)C(=O)O1 conformer 3, 0.043 eV
C 0.827 0.580 -2.794
C 1.548 0.113 -1.778
C 1.167 0.243 -0.341
C -0.276 0.621 -0.034
C -0.466 -0.003 1.340
C -1.895 -0.362 1.662
F -2.675 0.724 1.546
F -2.375 -1.283 0.822
F -2.032 -0.822 2.900
C 0.461 -1.217 1.299
O 0.451 -2.174 2.008
O 1.357 -1.042 0.301
H -0.124 1.072 -2.646
H 1.179 0.485 -3.810
H 2.500 -0.369 -1.958
H 1.851 0.940 0.152
H -0.943 0.143 -0.752
H -0.442 1.694 -0.051
H -0.114 0.657 2.134

19
C=C[C@H]1C[C@@H](C(F)(F)F)C(=O)O1 conformer 4, 0.056 eV
C -2.068 -2.308 -0.290
C -1.333 -1.272 0.107
C 0.108 -1.128 -0.252
C 0.441 0.156 -1.040
C 1.162 1.053 -0.039
C 0.325 2.225 0.421
F -0.016 2.994 -0.621
F -0.815 1.818 0.998
F 0.968 2.991 1.292
C 1.493 0.130 1.133
O 2.181 0.384 2.074
O 0.901 -1.067 0.954
H -1.636 -3.108 -0.877
H -3.116 -2.384 -0.040
H -1.765 -0.477 0.703
H 0.439 -2.015 -0.788
H 1.098 -0.077 -1.873
H -0.458 0.616 -1.441
H 2.091 1.469 -0.420

O/C=C/c1cccc(C2CC2)c1:

1: H13-O1-C2-C3 -2°; C2-C3-C4-C5 164°; C7-C8-C9-C10 -58°, 0.000
2: H13-O1-C2-C3 1°; C2-C3-C4-C5 18°; C7-C8-C9-C10 -54°, 0.001
3: H13-O1-C2-C3 175°; C2-C3-C4-C5 -20°; C7-C8-C9-C10 -146°, 0.006
4: H13-O1-C2-C3 -175°; C2-C3-C4-C5 21°; C7-C8-C9-C10 35°, 0.007
5: H13-O1-C2-C3 174°; C2-C3-C4-C5 156°; C7-C8-C9-C10 -147°, 0.010